## Calculated electron affinities of radicals (isolated molecules, 298.15 K, machine-learned potential, ±0.5 kcal/mol)

{"radical": "CCC1CCCC[N]1", "anion": "CCC1CCCC[N-]1", "electron_affinity_kcal_per_mol": 20.6}
{"radical": "CCc1cc([NH])[nH]n1", "anion": "CCc1cc([NH-])[nH]n1", "electron_affinity_kcal_per_mol": 36.5}
{"radical": "CCC1=N[N]C(N)=C1", "anion": "CCc1cc(N)[n-]n1", "electron_affinity_kcal_per_mol": 49.5}
{"radical": "C=CCOC([S])C=C", "anion": "C=CCOC([S-])C=C", "electron_affinity_kcal_per_mol": 56.9}